**Calculated conformers (gas phase, atoms numbered as in the SMILES, hydrogens last, ±0.1 kcal/mol)**

OCSSCOc1ccccc1:

| conformer | shape | ΔE (kcal/mol) |
| --- | --- | --- |
| 1 | H13-O1-C2-S3 -59°; O1-C2-S3-S4 84°; C2-S3-S4-C5 -81°; S3-S4-C5-O6 77°; S4-C5-O6-C7 76° | 0.00 |
| 2 | H13-O1-C2-S3 56°; O1-C2-S3-S4 -80°; C2-S3-S4-C5 87°; S3-S4-C5-O6 -77°; S4-C5-O6-C7 178° | 0.86 |
| 3 | H13-O1-C2-S3 -64°; O1-C2-S3-S4 57°; C2-S3-S4-C5 83°; S3-S4-C5-O6 -74°; S4-C5-O6-C7 177° | 3.50 |
| 4 | H13-O1-C2-S3 64°; O1-C2-S3-S4 69°; C2-S3-S4-C5 -83°; S3-S4-C5-O6 -129°; S4-C5-O6-C7 76° | 4.20 |

OCSSCS:

| conformer | shape | ΔE (kcal/mol) |
| --- | --- | --- |
| 1 | H7-O1-C2-S3 -62°; O1-C2-S3-S4 92°; C2-S3-S4-C5 -91°; S3-S4-C5-S6 76°; S4-C5-S6-H12 59° | 0.00 |
| 2 | H7-O1-C2-S3 -64°; O1-C2-S3-S4 81°; C2-S3-S4-C5 -102°; S3-S4-C5-S6 65°; S4-C5-S6-H12 -76° | 0.51 |
| 3 | H7-O1-C2-S3 65°; O1-C2-S3-S4 -91°; C2-S3-S4-C5 88°; S3-S4-C5-S6 -85°; S4-C5-S6-H12 160° | 1.22 |
| 4 | H7-O1-C2-S3 -62°; O1-C2-S3-S4 -71°; C2-S3-S4-C5 84°; S3-S4-C5-S6 179°; S4-C5-S6-H12 70° | 2.02 |
| 5 | H7-O1-C2-S3 -61°; O1-C2-S3-S4 -79°; C2-S3-S4-C5 87°; S3-S4-C5-S6 -97°; S4-C5-S6-H12 62° | 2.10 |

OCSSCc1cccs1:

| conformer | shape | ΔE (kcal/mol) |
| --- | --- | --- |
| 1 | H11-O1-C2-S3 63°; O1-C2-S3-S4 -106°; C2-S3-S4-C5 92°; S3-S4-C5-C6 -63°; S4-C5-C6-C7 115° | 0.00 |
| 2 | H11-O1-C2-S3 65°; O1-C2-S3-S4 -58°; C2-S3-S4-C5 -89°; S3-S4-C5-C6 60°; S4-C5-C6-C7 -104° | 0.25 |
| 3 | H11-O1-C2-S3 48°; O1-C2-S3-S4 71°; C2-S3-S4-C5 -76°; S3-S4-C5-C6 -42°; S4-C5-C6-C7 125° | 1.75 |
| 4 | H11-O1-C2-S3 -53°; O1-C2-S3-S4 -69°; C2-S3-S4-C5 79°; S3-S4-C5-C6 46°; S4-C5-C6-C7 63° | 1.87 |
| 5 | H11-O1-C2-S3 -70°; O1-C2-S3-S4 53°; C2-S3-S4-C5 -95°; S3-S4-C5-C6 170°; S4-C5-C6-C7 87° | 2.60 |

SCSSCC1CC1:

| conformer | shape | ΔE (kcal/mol) |
| --- | --- | --- |
| 1 | H9-S1-C2-S3 -67°; S1-C2-S3-S4 176°; C2-S3-S4-C5 91°; S3-S4-C5-C6 -71°; S4-C5-C6-C7 92° | 0.00 |
| 2 | H9-S1-C2-S3 67°; S1-C2-S3-S4 -176°; C2-S3-S4-C5 91°; S3-S4-C5-C6 -69°; S4-C5-C6-C7 92° | 0.04 |
| 3 | H9-S1-C2-S3 65°; S1-C2-S3-S4 -176°; C2-S3-S4-C5 -92°; S3-S4-C5-C6 58°; S4-C5-C6-C7 76° | 0.44 |
| 4 | H9-S1-C2-S3 70°; S1-C2-S3-S4 -60°; C2-S3-S4-C5 98°; S3-S4-C5-C6 69°; S4-C5-C6-C7 80° | 0.53 |
| 5 | H9-S1-C2-S3 -67°; S1-C2-S3-S4 177°; C2-S3-S4-C5 -93°; S3-S4-C5-C6 60°; S4-C5-C6-C7 76° | 0.55 |